## Computed reaction thermochemistry (isolated molecules, 298.15 K, from a machine-learned potential, ±3 kJ/mol)

reaction	type	heat of reaction (kJ/mol)	Gibbs energy of reaction (kJ/mol)
O=Cc1cc(C=O)cc(CO)c1 + CN ⇌ CN=Cc1cc(C=O)cc(CO)c1 + O	imine formation with methylamine	-23.7	-19.1
COCNS(=O)(=O)CF + ClCl ⇌ O=S(=O)(CF)NCOCCl + Cl	chlorination of a saturated carbon	-127.3	-125.4
NC(=O)CNS(=O)(=O)c1cccc(C(N)=O)c1 + ClCl ⇌ NC(=O)CNS(=O)(=O)c1cc(Cl)cc(C(N)=O)c1 + Cl	chlorination of the aromatic ring	-103.3	-104.6
NCCNS(=O)(=O)CCl + C ⇌ CCNS(=O)(=O)CCl + CN	exchange of groups with methane	26.7	17.0